## Computed electron affinities of radicals (gas phase, 298.15 K, machine-learned potential, ±0.5 kcal/mol)

{"radical": "CC(=C[CH]C#N)C(C)C", "anion": "CC(=C[CH-]C#N)C(C)C", "electron_affinity_kcal_per_mol": 37.3}